**Electron affinities of radicals (calculated, isolated molecules, 298.15 K, from a machine-learned potential, ±2 kJ/mol)**

radical: anion; electron affinity (kJ/mol)
- [NH]C(CF)CCO: [NH-]C(CF)CCO; 180.2
- CS(=O)(=O)[C](N)C(=O)OCc1ccccc1: CS(=O)(=O)[C-](N)C(=O)OCc1ccccc1; 208.7
- NC(CF)CC[O]: NC(CF)CC[O-]; 224.0
- [CH2]S(=O)(=O)C(N)C(=O)OCc1ccccc1: [CH2-]S(=O)(=O)C(N)C(=O)OCc1ccccc1; 256.5
- O=C(O)c1cccc2c1[N]C(Cl)=C2: O=C(O)c1cccc2cc(Cl)[n-]c12; 360.3
- [O]C(=O)c1cccc2cc(Cl)[nH]c12: O=C([O-])c1cccc2cc(Cl)[nH]c12; 391.1